# Effects of one substituent (calculated, gas phase, 298.15 K, ±0.6 kcal/mol)

## Bond dissociation enthalpy

substituent: molecule | product | bond dissociation enthalpy (kcal/mol)
cyclopropyl: COCCC(C)C1CC1 | CO[CH]CC(C)C1CC1 + [H] | 95.1
acetoxy: COCCC(C)OC(C)=O | CO[CH]CC(C)OC(C)=O + [H] | 95.3
fluoro: COCCC(C)F | CO[CH]CC(C)F + [H] | 95.4
dimethylamino: COCCC(C)N(C)C | CO[CH]CC(C)N(C)C + [H] | 95.5
acetyl: COCCC(C)C(C)=O | CO[CH]CC(C)C(C)=O + [H] | 95.9

substituent: molecule | product | bond dissociation enthalpy (kcal/mol)
hydroxymethyl: OCc1cc2ccc(Cc3ccccc3)cc2o1 | OCc1[c]c2ccc(Cc3ccccc3)cc2o1 + [H] | 120.2
ethynyl: C#Cc1cc2ccc(Cc3ccccc3)cc2o1 | C#Cc1[c]c2ccc(Cc3ccccc3)cc2o1 + [H] | 120.6
amino: Nc1cc2ccc(Cc3ccccc3)cc2o1 | Nc1[c]c2ccc(Cc3ccccc3)cc2o1 + [H] | 120.8
bromo: Brc1cc2ccc(Cc3ccccc3)cc2o1 | Brc1[c]c2ccc(Cc3ccccc3)cc2o1 + [H] | 121.2
chloro: Clc1cc2ccc(Cc3ccccc3)cc2o1 | Clc1[c]c2ccc(Cc3ccccc3)cc2o1 + [H] | 121.3

## Proton affinity

substituent: molecule | product | proton affinity (kcal/mol)
silyl: CN(CCN)C(=O)C[SiH3] | CN(CCN)C(=[OH+])C[SiH3] | 234.1
phenyl: CN(CCN)C(=O)Cc1ccccc1 | CN(CCN)C(=[OH+])Cc1ccccc1 | 234.1
isopropenyl: C=C(C)CC(=O)N(C)CCN | C=C(C)CC(=[OH+])N(C)CCN | 234.6
tert-butyl: CN(CCN)C(=O)CC(C)(C)C | CN(CCN)C(=[OH+])CC(C)(C)C | 235.1
aminomethyl: CN(CCN)C(=O)CCN | CN(CCN)C(=[OH+])CCN | 237.3